## Computed enthalpies of homolysis (gas phase, 298.15 K, some bonds left out, from a machine-learned potential, ±0.5 kcal/mol)

### CNC1(S(=O)(=O)C2CCCc3nccnc32)CCCCN1

bond: radicals formed; enthalpy of homolysis (kcal/mol)
C-S: CN[C]1CCCCN1 + O=[S](=O)C1CCCc2nccnc21; 63.0
C-N: [CH3] + [NH]C1(S(=O)(=O)C2CCCc3nccnc32)CCCCN1; 82.1
C-H: CNC1(S(=O)(=O)C2CC[CH]c3nccnc32)CCCCN1 + [H]; 85.6
C-H: CNC1(S(=O)(=O)[C]2CCCc3nccnc32)CCCCN1 + [H]; 90.7
C-H: [CH2]NC1(S(=O)(=O)C2CCCc3nccnc32)CCCCN1 + [H]; 93.6
N-H: CNC1(S(=O)(=O)C2CCCc3nccnc32)CCCC[N]1 + [H]; 96.7
C-H: CNC1(S(=O)(=O)C2C[CH]Cc3nccnc32)CCCCN1 + [H]; 97.8
C-H: CNC1(S(=O)(=O)C2CCCc3nccnc32)C[CH]CCN1 + [H]; 98.3
C-H: CNC1(S(=O)(=O)C2CCCc3nccnc32)[CH]CCCN1 + [H]; 98.5
N-H: C[N]C1(S(=O)(=O)C2CCCc3nccnc32)CCCCN1 + [H]; 98.8
C-H: CNC1(S(=O)(=O)C2CCCc3nccnc32)CC[CH]CN1 + [H]; 99.3
C-H: CNC1(S(=O)(=O)C2CCCc3n[c]cnc32)CCCCN1 + [H]; 107.5
C-H: CNC1(S(=O)(=O)C2CCCc3nc[c]nc32)CCCCN1 + [H]; 108.2

### CS(=O)C(O)=CC(=O)COc1ccccc1

C-S: [CH3] + O=[S]C(O)=CC(=O)COc1ccccc1; 53.2
C-O: [CH2]C(=O)C=C(O)S(C)=O + [O]c1ccccc1; 58.8
C-C: CS(=O)C(O)=C[C]=O + [CH2]Oc1ccccc1; 82.2
C-H: CS(=O)C(O)=CC(=O)[CH]Oc1ccccc1 + [H]; 85.4
O-H: CS(=O)C([O])=CC(=O)COc1ccccc1 + [H]; 94.4
C-O: CS(=O)C(O)=CC(=O)C[O] + [c]1ccccc1; 101.8
C-H: [CH2]S(=O)C(O)=CC(=O)COc1ccccc1 + [H]; 102.5
C-C: [CH]=C(O)S(C)=O + O=[C]COc1ccccc1; 104.9
C-H: CS(=O)C(O)=CC(=O)COc1[c]cccc1 + [H]; 112.5
C-H: CS(=O)C(O)=CC(=O)COc1c[c]ccc1 + [H]; 112.6
C-H: CS(=O)C(O)=[C]C(=O)COc1ccccc1 + [H]; 113.5
C-H: CS(=O)C(O)=CC(=O)COc1cc[c]cc1 + [H]; 113.9
C-O: CS(=O)[C]=CC(=O)COc1ccccc1 + [OH]; 118.6

### C1CC2COCC12

C-H: [CH]1OCC2CCC12 + [H]; 94.2
C-H: [CH]1CC2COCC12 + [H]; 99.7
C-H: C1CC2COC[C]12 + [H]; 103.6

### COCC(N)CO

C-C: [CH2]OC + N[CH]CO; 82.2
C-C: COC[CH]N + [CH2]O; 82.2
C-O: [CH3] + NC(C[O])CO; 83.4
C-O: C[O] + [CH2]C(N)CO; 86.7
C-N: COC[CH]CO + [NH2]; 89.3
C-H: COC[C](N)CO + [H]; 92.8
C-H: COCC(N)[CH]O + [H]; 93.8
C-H: CO[CH]C(N)CO + [H]; 95.8
C-H: [CH2]OCC(N)CO + [H]; 96.6
C-O: [CH2]C(N)COC + [OH]; 96.6
N-H: COCC([NH])CO + [H]; 101.5
O-H: COCC(N)C[O] + [H]; 107.0

### C=CN(C)CCc1ccccc1

C-C: [CH2]N(C)C=C + [CH2]c1ccccc1; 68.3
C-N: C=C[N]CCc1ccccc1 + [CH3]; 68.6
C-N: C=C[N]C + [CH2]Cc1ccccc1; 70.8
C-H: C=CN(C)C[CH]c1ccccc1 + [H]; 89.2
C-H: [CH2]N(C=C)CCc1ccccc1 + [H]; 91.1
C-H: C=CN(C)[CH]Cc1ccccc1 + [H]; 92.4
C-N: [CH]=C + C[N]CCc1ccccc1; 95.8
C-C: [CH2]CN(C)C=C + [c]1ccccc1; 103.4
C-H: C=[C]N(C)CCc1ccccc1 + [H]; 106.2
C-H: C=CN(C)CCc1[c]cccc1 + [H]; 112.5
C-H: C=CN(C)CCc1c[c]ccc1 + [H]; 112.5
C-H: C=CN(C)CCc1cc[c]cc1 + [H]; 112.8
C-H: [CH]=CN(C)CCc1ccccc1 + [H]; 114.0

### COC(=O)CC(=O)SCS(C)=O

C-S: [CH2]SC(=O)CC(=O)OC + C[S]=O; 48.8
C-S: COC(=O)CC(=O)SC[S]=O + [CH3]; 56.6
C-S: COC(=O)C[C]=O + CS(=O)C[S]; 76.6
C-S: COC(=O)CC(=O)[S] + [CH2]S(C)=O; 77.1
C-C: [CH2]C(=O)OC + CS(=O)CS[C]=O; 78.3
C-C: CO[C]=O + [CH2]C(=O)SCS(C)=O; 87.1
C-O: [CH3] + CS(=O)CSC(=O)CC([O])=O; 90.3
C-H: COC(=O)CC(=O)S[CH]S(C)=O + [H]; 96.2
C-H: COC(=O)[CH]C(=O)SCS(C)=O + [H]; 97.1
C-H: [CH2]OC(=O)CC(=O)SCS(C)=O + [H]; 100.2
C-O: C[O] + CS(=O)CSC(=O)C[C]=O; 101.0
C-H: [CH2]S(=O)CSC(=O)CC(=O)OC + [H]; 102.0

### CC(=O)Nc1ccc2cccc(N(C)C)c2c1

C-N: C[N]c1cccc2ccc(NC(C)=O)cc12 + [CH3]; 65.2
C-N: C[C]=O + CN(C)c1cccc2ccc([NH])cc12; 81.2
C-C: [CH3] + CN(C)c1cccc2ccc(N[C]=O)cc12; 87.7
C-H: [CH2]N(C)c1cccc2ccc(NC(C)=O)cc12 + [H]; 92.3
N-H: CC(=O)[N]c1ccc2cccc(N(C)C)c2c1 + [H]; 93.3
C-N: CC(=O)Nc1ccc2ccc[c]c2c1 + C[N]C; 94.2
C-H: [CH2]C(=O)Nc1ccc2cccc(N(C)C)c2c1 + [H]; 97.7
C-N: CC([NH])=O + CN(C)c1cccc2cc[c]cc12; 110.1
C-H: CC(=O)Nc1[c]c2c(N(C)C)cccc2cc1 + [H]; 112.1
C-H: CC(=O)Nc1ccc2cc[c]c(N(C)C)c2c1 + [H]; 112.2
C-H: CC(=O)Nc1ccc2c[c]cc(N(C)C)c2c1 + [H]; 112.2
C-H: CC(=O)Nc1[c]cc2cccc(N(C)C)c2c1 + [H]; 112.8
C-H: CC(=O)Nc1c[c]c2cccc(N(C)C)c2c1 + [H]; 113.1
C-H: CC(=O)Nc1ccc2[c]ccc(N(C)C)c2c1 + [H]; 113.5

### CC(=O)Nc1cc(N(C)C)no1

C-N: C[N]c1cc(NC(C)=O)on1 + [CH3]; 76.1
C-N: C[C]=O + CN(C)c1cc([NH])on1; 78.5
C-C: [CH3] + CN(C)c1cc(N[C]=O)on1; 90.0
C-H: [CH2]N(C)c1cc(NC(C)=O)on1 + [H]; 92.9
N-H: CC(=O)[N]c1cc(N(C)C)no1 + [H]; 93.5
C-H: [CH2]C(=O)Nc1cc(N(C)C)no1 + [H]; 97.8
C-N: CC(=O)Nc1c[c]no1 + C[N]C; 102.7
C-N: CC([NH])=O + CN(C)c1c[c]on1; 117.5
C-H: CC(=O)Nc1[c]c(N(C)C)no1 + [H]; 121.7